A distorted molecule, calculated positions (bohr) and forces (hartree/bohr, ±0.00018). Atoms in the order of the SMILES, hydrogens last

**CN(/C=C\C(F)(F)F)CC(F)(F)F**

Energy above the relaxed shape: 0.0269 hartree

atom x y z Fx Fy Fz
C1 -0.406 -2.817 -0.297 -0.0007 0.0005 0.0008
N2 -1.087 -0.305 0.572 0.0011 -0.0002 -0.0005
C3 0.578 1.324 1.681 0.0004 -0.0007 -0.0001
C4 3.079 1.186 2.150 -0.0005 -0.0001 -0.0002
C5 4.952 -0.744 1.368 0.0000 0.0004 0.0007
F6 4.799 -2.933 2.673 0.0000 -0.0003 -0.0002
F7 4.786 -1.385 -1.086 0.0000 -0.0002 -0.0002
F8 7.296 0.129 1.740 0.0000 0.0001 -0.0002
C9 -3.510 0.670 -0.160 -0.0041 0.0098 0.0102
C10 -3.543 1.788 -2.801 -0.0377 0.1022 0.1220
F11 -3.012 0.278 -4.340 0.0512 -0.1441 -0.1450
F12 -1.918 3.702 -3.021 0.0076 0.0209 0.0069
F13 -5.849 2.664 -3.351 -0.0177 0.0138 0.0047
H14 -2.123 -3.944 -0.407 0.0000 0.0000 0.0002
H15 0.856 -3.691 1.063 0.0002 -0.0002 -0.0003
H16 0.495 -2.804 -2.145 0.0007 -0.0002 -0.0005
H17 -0.335 3.030 2.343 -0.0003 0.0003 0.0000
H18 3.890 2.724 3.210 0.0001 0.0000 0.0000
H19 -4.096 2.163 1.129 -0.0001 -0.0013 0.0020
H20 -4.921 -0.826 -0.115 -0.0003 -0.0003 -0.0002